Isomers of C10H10FNO2 (calculated, gas phase, 298.15 K, ±0.2 kcal/mol):

isomer                    ΔH relative to the lowest isomer listed (kcal/mol)
COc1ccc(CC(=O)/N=C/F)cc1  0.0
COc1ccc(CC(=O)/N=C\F)cc1  0.6